## Bond strengths (calculated, gas phase, 298.15 K, machine-learned potential, ±0.5 kcal/mol)

### COc1cccc2ccc(S)cc12

bond: radicals formed; bond dissociation enthalpy (kcal/mol)
C-H: COc1cc[c]c2ccc(S)cc12 + hydrogen atom ([H]); 114.0
C-H: COc1cccc2ccc(S)[c]c12 + hydrogen atom ([H]); 113.9
C-H: COc1cccc2[c]cc(S)cc12 + hydrogen atom ([H]); 113.2
C-H: COc1cccc2c[c]c(S)cc12 + hydrogen atom ([H]); 113.0
C-H: COc1[c]ccc2ccc(S)cc12 + hydrogen atom ([H]); 112.8
C-H: COc1c[c]cc2ccc(S)cc12 + hydrogen atom ([H]); 112.7
C-O: methoxy radical (C[O]) + Sc1ccc2ccc[c]c2c1; 102.8
C-H: [CH2]Oc1cccc2ccc(S)cc12 + hydrogen atom ([H]); 97.9
C-S: COc1cccc2cc[c]cc12 + sulfanyl radical ([SH]); 88.1
S-H: COc1cccc2ccc([S])cc12 + hydrogen atom ([H]); 79.3
C-O: methyl radical ([CH3]) + [O]c1cccc2ccc(S)cc12; 58.8

### CCCOc1cccc(O)c1

C-H: CCCOc1cc[c]c(O)c1 + hydrogen atom ([H]); 114.3
C-H: CCCOc1[c]c(O)ccc1 + hydrogen atom ([H]); 114.0
C-H: CCCOc1[c]ccc(O)c1 + hydrogen atom ([H]); 113.8
C-H: CCCOc1c[c]cc(O)c1 + hydrogen atom ([H]); 112.6
C-O: CCCOc1c[c]ccc1 + hydroxyl radical ([OH]); 111.4
C-O: CCC[O] + Oc1c[c]ccc1; 102.3
C-H: [CH2]CCOc1cccc(O)c1 + hydrogen atom ([H]); 101.7
C-H: C[CH]COc1cccc(O)c1 + hydrogen atom ([H]); 100.1
C-H: CC[CH]Oc1cccc(O)c1 + hydrogen atom ([H]); 96.6
C-C: methyl radical ([CH3]) + [CH2]COc1cccc(O)c1; 90.8
C-C: ethyl radical ([CH2]C) + [CH2]Oc1cccc(O)c1; 88.0
O-H: CCCOc1cccc([O])c1 + hydrogen atom ([H]); 86.3
C-O: [CH2]CC + [O]c1cccc(O)c1; 67.2

### Cc1cccc(CCN)c1

C-H: Cc1[c]ccc(CCN)c1 + hydrogen atom ([H]); 112.7
C-H: Cc1cc[c]c(CCN)c1 + hydrogen atom ([H]); 112.7
C-H: Cc1[c]c(CCN)ccc1 + hydrogen atom ([H]); 112.4
C-H: Cc1c[c]cc(CCN)c1 + hydrogen atom ([H]); 112.3
C-C: Cc1c[c]ccc1 + [CH2]CN; 103.6
C-C: methyl radical ([CH3]) + NCCc1c[c]ccc1; 103.0
N-H: Cc1cccc(CC[NH])c1 + hydrogen atom ([H]); 100.6
C-H: Cc1cccc(C[CH]N)c1 + hydrogen atom ([H]); 92.0
C-H: [CH2]c1cccc(CCN)c1 + hydrogen atom ([H]); 89.5
C-H: Cc1cccc([CH]CN)c1 + hydrogen atom ([H]); 89.2
C-N: [CH2]Cc1cccc(C)c1 + amino radical ([NH2]); 86.8
C-C: [CH2]c1cccc(C)c1 + [CH2]N; 71.0